# Bonds broken and formed (computed, isolated molecules, 298.15 K, bond dissociation enthalpies in kJ/mol, ±2 kJ/mol)

Sc1ccc(S)nn1 + chloromethane (CCl) → methane (C) + Sc1cc(Cl)c(S)nn1; broken H-C in Sc1ccc(S)nn1 468, C-Cl in chloromethane (CCl) 350; formed H-C in methane (C) 438, C-Cl in Sc1cc(Cl)c(S)nn1 396; ΔH 818 - 834 = -16 kJ/mol

C#Cc1cc(C#C)on1 + ammonia (N) → C#Cc1cc(N)no1 + acetylene (C#C); broken C-C in C#Cc1cc(C#C)on1 592, N-H in ammonia (N) 449; formed C-N in C#Cc1cc(N)no1 461, C-H in acetylene (C#C) 557; ΔH 1041 - 1018 = 23 kJ/mol

C#Cc1cc(C#N)on1 + ammonia (N) → C#Cc1cc(N)on1 + hydrogen cyanide (C#N); broken C-C in C#Cc1cc(C#N)on1 559, N-H in ammonia (N) 449; formed C-N in C#Cc1cc(N)on1 472, C-H in hydrogen cyanide (C#N) 528; ΔH 1008 - 1000 = 8 kJ/mol

C#Cc1cc(C=O)no1 + bromine (BrBr) → bromoacetylene (C#CBr) + O=Cc1cc(Br)on1; broken C-C in C#Cc1cc(C=O)no1 605, Br-Br in bromine (BrBr) 192; formed C-Br in bromoacetylene (C#CBr) 399, C-Br in O=Cc1cc(Br)on1 354; ΔH 797 - 753 = 44 kJ/mol

C#Cc1cc(CC)no1 + hydrogen peroxide (OO) → methanol (CO) + C#Cc1cc(CO)no1; broken C-C in C#Cc1cc(CC)no1 340, O-O in hydrogen peroxide (OO) 210; formed C-O in methanol (CO) 384, C-O in C#Cc1cc(CO)no1 352; ΔH 550 - 736 = -186 kJ/mol